## Electron affinities of radicals (computed, gas phase, 298.15 K, machine-learned potential, ±2 kJ/mol)

| radical | anion | electron affinity (kJ/mol) |
| --- | --- | --- |
| COOC(C)CC[S] | COOC(C)CC[S-] | 206.5 |
| COCCC(C)OS([O])(=O)=O | COCCC(C)OS(=O)(=O)[O-] | 466.8 |